Geometry, computed (gas phase, Å, at the energy minimum)

**C[C@H](Sc1ncc2c(n1)O[C@@H](C[Si](C)(C)C)O2)c1ccccc1, C17H22N2O2SSi**

Rotational constants (GHz): 0.329, 0.177, 0.135

45
C17H22N2O2SSi
C -3.469 -1.255 -0.207
H 4.695 1.178 -3.341
C 2.994 0.121 -0.523
H -3.440 -2.738 2.610
H 3.402 2.001 0.426
O -1.581 -0.905 -1.697
C 2.889 -0.919 2.073
H -0.242 -0.591 0.732
H -3.506 -1.079 -2.376
H -0.694 -2.225 1.196
H 2.447 -2.795 1.128
H -3.158 -1.409 3.732
H -4.617 -1.431 2.744
C -2.854 1.119 1.703
N 0.282 0.489 -1.953
C -1.527 2.600 -1.792
H 3.321 1.084 2.715
C 4.597 0.854 -2.307
C 0.612 1.803 -2.006
H 5.144 -0.078 -2.174
O -3.189 0.765 -1.529
C -1.956 1.306 -1.713
C -0.837 -1.170 1.438
H -4.541 -1.049 -0.132
H -2.189 3.452 -1.733
N -0.204 2.842 -1.939
H -2.508 1.376 2.706
H -0.420 -0.998 2.432
H -2.278 1.712 0.993
C 2.669 -1.748 0.979
C -2.994 -0.666 -1.506
H -3.900 1.419 1.621
C 3.156 0.431 1.869
C -0.998 0.303 -1.803
Si -2.644 -0.713 1.414
H 2.525 -1.870 -1.160
H 2.679 -0.084 -2.616
S 2.302 2.230 -2.212
C 2.717 -1.228 -0.310
H 2.845 -1.319 3.076
H 5.050 1.605 -1.661
C 3.130 0.636 -1.936
H -3.371 -2.343 -0.285
C -3.550 -1.661 2.745
C 3.209 0.947 0.579

**C[C@H](Sc1ncnc2n[nH]cc12)[C@@]1(Cl)CCNN1, C10H13ClN6S**

Rotational constants (GHz): 0.831, 0.177, 0.166

31
C10H13ClN6S
C 3.262 1.281 -1.974
N 2.990 1.171 -4.233
H -1.963 -1.701 3.094
H -0.544 1.834 2.101
C 1.020 0.022 -1.471
H -0.842 -0.985 -3.925
N 0.904 0.004 -4.281
H 0.252 -2.701 -0.208
C -0.367 -0.876 0.723
C 2.066 0.620 -2.219
H 3.781 1.551 -1.072
N 3.745 1.573 -3.194
H -1.001 -2.904 1.022
H 0.680 -2.595 1.508
C -0.950 -0.304 2.010
H -1.971 1.242 4.029
H -3.147 2.011 2.949
N 0.012 -0.536 -2.098
H -3.819 0.009 2.162
N -3.137 -0.090 2.904
H -1.827 1.349 0.976
C -2.439 1.192 3.047
H 4.603 2.054 -3.396
C 0.017 -0.509 -3.471
H -1.093 -0.665 -0.063
C -0.087 -2.367 0.770
C 1.951 0.580 -3.634
Cl 0.316 -0.463 3.340
S 1.127 0.061 0.271
N -2.159 -1.017 2.378
C -1.380 1.158 1.954

**C[C@H](Sc1nnc(COc2ccco2)o1)[C@H]1SC[C@@H]2CCC[C@@H]21, C16H20N2O3S2**

Rotational constants (GHz): 0.605, 0.087, 0.084

43
C16H20N2O3S2
C -0.463 2.764 -3.181
H 0.486 -2.067 4.897
H -0.943 1.132 -0.267
C 2.700 -4.440 5.401
C -0.897 3.899 -2.253
C 2.259 1.690 -1.508
H -0.427 4.845 -2.515
O 0.190 -2.334 1.073
C -0.470 -2.274 2.261
C -0.252 1.651 -0.929
C 2.235 -3.223 5.757
S -0.404 3.441 -0.567
H -3.412 1.782 -4.280
H -1.879 3.570 -4.627
C 0.988 -4.049 4.128
N -0.655 -1.071 2.674
H -1.978 4.034 -2.286
N -0.083 -0.230 1.708
H 2.144 1.303 -2.520
C -2.382 1.500 -4.071
C -0.915 -3.535 2.909
H 2.209 2.777 -1.545
C -0.664 1.465 -2.388
H -1.427 -3.270 3.835
C -1.376 2.627 -4.413
C 1.098 -2.950 4.917
H 3.239 1.396 -1.138
C 1.164 1.177 -0.584
H 2.644 -2.584 6.519
H -2.738 1.841 -1.951
H 1.383 1.451 0.447
H -0.796 2.371 -5.298
O 0.149 -4.437 3.153
H -1.597 -4.071 2.254
C -2.152 1.178 -2.591
S 1.261 -0.650 -0.648
O 1.934 -4.965 4.390
H 3.513 -5.056 5.733
H 0.581 2.911 -3.456
H -2.163 0.618 -4.673
C 0.399 -1.021 0.804
H -2.416 0.153 -2.331
H -0.087 0.651 -2.837

**C[C@H](Sc1nnc(COc2ccco2)o1)[C@@H]1SC[C@H]2CCC[C@@H]21, C16H20N2O3S2**

Rotational constants (GHz): 0.529, 0.083, 0.080

43
C16H20N2O3S2
H 2.380 -4.421 2.509
C 0.745 -1.968 1.058
C -1.773 3.490 0.238
C 3.012 -2.974 1.033
C -4.558 3.779 -0.723
H 3.344 -4.242 -1.983
H 3.491 -1.992 1.055
H 2.316 -1.535 -1.325
C 3.815 -3.900 0.130
H -2.522 5.306 -0.496
H -7.253 2.694 -1.960
H 0.472 -0.335 -0.293
H -0.284 -2.288 0.894
C -4.061 3.555 -1.966
O -5.858 3.456 -0.626
H 2.472 0.088 1.981
H -3.050 3.700 -2.300
N -0.932 3.242 -0.702
H 1.381 -2.906 -1.892
C -6.229 2.999 -1.867
H -2.508 5.185 1.281
C 3.453 -3.405 -1.295
H 4.887 -3.877 0.318
H 1.997 1.311 0.784
H -5.181 2.741 -3.746
C -0.823 1.685 0.774
C -2.698 4.648 0.356
H 1.256 -3.869 0.307
S 1.144 -2.359 2.818
O -4.058 4.256 0.429
H 3.396 -3.132 3.187
S -0.516 0.298 1.759
C 2.129 -2.596 -1.165
C 2.121 0.245 0.963
C -5.178 3.040 -2.713
H 2.876 -0.119 0.266
C 2.636 -3.363 2.445
N -0.291 2.044 -0.351
C 0.800 -0.468 0.739
H 4.244 -2.771 -1.693
O -1.765 2.551 1.222
H 3.474 -4.928 0.274
C 1.698 -2.865 0.274

**C[C@H](Sc1nnno1)/C(=N/OCO)P(C)C, C7H13N4O3PS**

Rotational constants (GHz): 0.763, 0.232, 0.207

29
C7H13N4O3PS
H -2.708 -1.476 -2.469
S 0.277 -1.517 1.029
H -2.858 1.566 0.156
H 1.759 0.195 0.337
H 2.520 -1.769 -0.908
P -0.491 2.109 0.140
H -1.782 0.017 -3.858
C -2.507 0.317 -3.101
H 0.288 2.888 2.256
H 2.133 -0.471 -2.046
N 2.902 -2.759 3.523
O 1.568 -2.718 2.971
O -3.295 -0.749 -2.690
C 0.581 2.043 1.632
H 1.627 2.185 1.367
C -0.113 0.492 -0.654
N 2.889 -1.390 1.820
H 1.008 -1.815 -1.840
C -2.105 1.710 0.926
N 3.597 -1.993 2.834
O -1.805 0.915 -2.025
C 1.029 -0.393 -0.214
H 0.468 1.128 2.213
C 1.683 -1.868 1.964
H -2.391 2.560 1.544
C 1.713 -1.170 -1.324
N -0.771 0.052 -1.664
H -3.170 1.093 -3.469
H -2.044 0.819 1.550

**C[C@H](Sc1nnno1)/C(=N\OCO)P(C)C, C7H13N4O3PS**

Rotational constants (GHz): 0.607, 0.276, 0.214

29
C7H13N4O3PS
N -2.293 -3.903 -2.653
H -2.571 3.250 0.425
N -0.032 1.370 0.880
H 1.570 1.163 -2.186
P 1.991 -0.403 0.951
H 0.958 0.142 3.106
C 1.946 0.244 2.660
H -0.099 3.828 1.594
C -1.568 -2.013 -1.861
N -0.518 -2.735 -2.150
H 1.051 -2.547 0.249
O -1.098 1.931 0.152
C 0.522 0.414 0.235
H 0.620 -0.978 -1.363
C 0.496 0.980 -2.228
C -1.669 2.954 0.951
N -1.051 -3.904 -2.641
H -0.028 1.919 -2.077
O -0.850 4.069 1.046
O -2.711 -2.626 -2.129
C 1.265 -2.073 1.207
S -1.669 -0.429 -1.178
H -1.898 2.534 1.931
H 2.675 -0.313 3.248
H 2.232 1.294 2.663
H 0.353 -2.032 1.804
H 2.004 -2.685 1.723
H 0.249 0.581 -3.209
C 0.123 -0.033 -1.150